Isomers of C3H5N5O2S, computed (isolated molecules, 298.15 K, machine-learned potential, ±0.9 kJ/mol)

isomer            ΔH relative to the lowest isomer listed (kJ/mol)
O/N=C\n1nnnc1OCS  6
O/N=C/n1nnnc1OCS  0